## Calculated electron affinities of radicals (isolated molecules, 298.15 K, ±0.02 eV)

radical	anion	electron affinity (eV)
O=C1OC(F)C[C]1F	O=C1OC(F)C[C-]1F	2.042
O=C1OC(F)C[C]1c1ccccc1	O=C1OC(F)C[C-]1c1ccccc1	2.323
O=C1OC(O)C[C]1CO	O=C1OC(O)C[C-]1CO	2.181